**Electron affinities of radicals, calculated (gas phase, 298.15 K, ±0.5 kcal/mol)**

radical	anion	electron affinity (kcal/mol)
[C]#CCc1ccc(C#N)cc1	[C-]#CCc1ccc(C#N)cc1	76.6